## Reaction enthalpies from bond strengths (computed, gas phase, 298.15 K, bond dissociation enthalpies in kJ/mol, ±1.9 kJ/mol)

C=CC(=O)C=O + bromine (BrBr) -> O=CC(=O)Br + C=CBr
Broken: C-C in C=CC(=O)C=O 396.1, Br-Br in bromine (BrBr) 192.5
Formed: C-Br in O=CC(=O)Br 269.6, C-Br in C=CBr 333.9
ΔH = 588.6 - 603.5 = -14.9 kJ/mol